Conformers (computed, isolated molecules, atoms numbered as in the SMILES, hydrogens last, machine-learned potential, ±0.4 kJ/mol)

**CS(=O)(=O)c1c(F)cccc1CO**

conformer	shape	energy above the lowest (kJ/mol)
1	C1-S2-C5-C6 -66°; C10-C11-C12-O13 113°; C11-C12-O13-H22 86°; hydrogen bond O13-H···O3 1.95 Å	0.00
2	C1-S2-C5-C6 -66°; C10-C11-C12-O13 -107°; C11-C12-O13-H22 -82°; hydrogen bond O13-H···O4 1.99 Å	0.70
3	C1-S2-C5-C6 26°; C10-C11-C12-O13 -94°; C11-C12-O13-H22 -76°; hydrogen bond O13-H···O3 1.96 Å	3.37
4	C1-S2-C5-C6 -62°; C10-C11-C12-O13 0°; C11-C12-O13-H22 -177°	9.33

**CS(=O)(=O)c1cccc(C(=O)O)c1[N+](=O)[O-]**

conformer	shape	energy above the lowest (kJ/mol)
1	C1-S2-C5-C6 102°; C8-C9-C10-O11 27°; C9-C10-O12-H23 -179°; C9-C13-N14-O15 -113°	0.00
2	C1-S2-C5-C6 -102°; C8-C9-C10-O11 153°; C9-C10-O12-H23 178°; C9-C13-N14-O15 112°	1.00
3	C1-S2-C5-C6 -98°; C8-C9-C10-O11 33°; C9-C10-O12-H23 -2°; C9-C13-N14-O15 -69°; hydrogen bond O12-H···O15 1.84 Å	15.89

**CS(=O)(=O)c1cccc(CN)c1C=O**

conformer	shape	energy above the lowest (kJ/mol)
1	C1-S2-C5-C6 -100°; C8-C9-C10-N11 -128°; C9-C10-N11-H23 -169°; C9-C12-C13-O14 79°	0.00
2	C1-S2-C5-C6 -109°; C8-C9-C10-N11 90°; C9-C10-N11-H23 -169°; C9-C12-C13-O14 37°; hydrogen bond N11-H···O14 2.30 Å	3.00
3	C1-S2-C5-C6 -100°; C8-C9-C10-N11 96°; C9-C10-N11-H23 -57°; C9-C12-C13-O14 74°	4.20
4	C1-S2-C5-C6 -112°; C8-C9-C10-N11 -12°; C9-C10-N11-H23 167°; C9-C12-C13-O14 25°	5.27
5	C1-S2-C5-C6 101°; C8-C9-C10-N11 -44°; C9-C10-N11-H23 -69°; C9-C12-C13-O14 -92°	7.91